Computed conformers (gas phase, atoms numbered as in the SMILES, hydrogens last, ±0.4 kJ/mol)

N#C[C@@](O)(CCl)OC(F)(F)F

conformer,shape,ΔE (kJ/mol)
1,C2-C3-O4-H12 166°; C2-C3-C5-Cl6 -172°; C2-C3-O7-C8 79°; C3-O7-C8-F9 -163°,0.00
2,C2-C3-O4-H12 166°; C2-C3-C5-Cl6 -173°; C2-C3-O7-C8 45°; C3-O7-C8-F9 158°,5.54
3,C2-C3-O4-H12 -49°; C2-C3-C5-Cl6 -59°; C2-C3-O7-C8 47°; C3-O7-C8-F9 -85°,7.57
4,C2-C3-O4-H12 -46°; C2-C3-C5-Cl6 -178°; C2-C3-O7-C8 83°; C3-O7-C8-F9 83°,10.59
5,C2-C3-O4-H12 167°; C2-C3-C5-Cl6 -173°; C2-C3-O7-C8 -35°; C3-O7-C8-F9 75°,11.75

N#C[C@@](O)(CCl)[N+](=O)[O-]

conformer,shape,ΔE (kJ/mol)
1,C2-C3-O4-H10 -106°; C2-C3-C5-Cl6 173°; C2-C3-N7-O8 115°; hydrogen bond O4-H···O8 1.93 Å,0.00
2,C2-C3-O4-H10 -68°; C2-C3-C5-Cl6 -63°; C2-C3-N7-O8 97°,5.63
3,C2-C3-O4-H10 -161°; C2-C3-C5-Cl6 59°; C2-C3-N7-O8 -21°; hydrogen bond O4-H···O9 2.12 Å,8.32
4,C2-C3-O4-H10 77°; C2-C3-C5-Cl6 -70°; C2-C3-N7-O8 81°,18.61

N#C[C@@](O)(CF)B(O)O

conformer,shape,ΔE (kJ/mol)
1,C2-C3-O4-H10 56°; C2-C3-C5-F6 173°; C2-C3-B7-O8 118°; C3-B7-O8-H13 1°; C3-B7-O9-H14 -179°; hydrogen bond O8-H···O4 2.15 Å,0.00
2,C2-C3-O4-H10 71°; C2-C3-C5-F6 -65°; C2-C3-B7-O8 -160°; C3-B7-O8-H13 -177°; C3-B7-O9-H14 -3°,5.87
3,C2-C3-O4-H10 -112°; C2-C3-C5-F6 168°; C2-C3-B7-O8 116°; C3-B7-O8-H13 179°; C3-B7-O9-H14 180°; hydrogen bond O4-H···O8 2.12 Å,16.20
4,C2-C3-O4-H10 -64°; C2-C3-C5-F6 170°; C2-C3-B7-O8 152°; C3-B7-O8-H13 6°; C3-B7-O9-H14 7°,16.37
5,C2-C3-O4-H10 67°; C2-C3-C5-F6 -66°; C2-C3-B7-O8 -87°; C3-B7-O8-H13 177°; C3-B7-O9-H14 -179°,22.80

N#C[C@@](O)(CF)c1ccc(C(F)(F)F)cc1

conformer,shape,ΔE (kJ/mol)
1,C2-C3-O4-H17 69°; C2-C3-C5-F6 -65°; C2-C3-C7-C8 -37°; C9-C10-C11-F12 24°,0.00
2,C2-C3-O4-H17 -63°; C2-C3-C5-F6 62°; C2-C3-C7-C8 -25°; C9-C10-C11-F12 143°,6.28
3,C2-C3-O4-H17 -57°; C2-C3-C5-F6 -55°; C2-C3-C7-C8 -24°; C9-C10-C11-F12 101°,7.92
4,C2-C3-O4-H17 -58°; C2-C3-C5-F6 -55°; C2-C3-C7-C8 -22°; C9-C10-C11-F12 134°,7.97

N#C[C@@](O)(CF)c1ccc(Cl)cc1

conformer,shape,ΔE (kJ/mol)
1,C2-C3-O4-H14 68°; C2-C3-C5-F6 -65°; C2-C3-C7-C8 150°,0.00
2,C2-C3-O4-H14 -65°; C2-C3-C5-F6 63°; C2-C3-C7-C8 159°,6.20
3,C2-C3-O4-H14 179°; C2-C3-C5-F6 -175°; C2-C3-C7-C8 67°,11.86
4,C2-C3-O4-H14 62°; C2-C3-C5-F6 180°; C2-C3-C7-C8 153°,12.13

N#C[C@@](O)(CF)c1ccc(F)cc1

conformer,shape,ΔE (kJ/mol)
1,C2-C3-O4-H14 68°; C2-C3-C5-F6 -65°; C2-C3-C7-C8 150°,0.00
2,C2-C3-O4-H14 -66°; C2-C3-C5-F6 63°; C2-C3-C7-C8 160°,6.18
3,C2-C3-O4-H14 48°; C2-C3-C5-F6 60°; C2-C3-C7-C8 146°,11.26
4,C2-C3-O4-H14 179°; C2-C3-C5-F6 -175°; C2-C3-C7-C8 67°,11.78